Bond lengths and angles of CCC=C=Cc1ccc(F)cc1, calculated (isolated molecules, atoms numbered as in the SMILES, hydrogens last):

bond: length (Å)
C1-C2: 1.519
C2-C3: 1.507
C3=C4: 1.308
C4=C5: 1.314
C5-C6: 1.471
C6:C7: 1.399
C7:C8: 1.387
C8:C9: 1.385
C9-F10: 1.344
C9:C11: 1.381
C11:C12: 1.391
C12:C6: 1.395

angle: value (degrees)
C1-C2-C3: 113.8
C2-C3-C4: 124.5
C3-C4-C5: 178.9
C4-C5-C6: 124.9
C5-C6-C7: 121.9
C5-C6-C12: 119.4
C7-C6-C12: 118.6
C6-C7-C8: 120.9
C7-C8-C9: 118.7
C8-C9-F10: 118.8
C8-C9-C11: 122.2
F10-C9-C11: 119.0
C9-C11-C12: 118.4
C11-C12-C6: 121.2